Conformers, calculated (isolated molecules, atoms numbered as in the SMILES, hydrogens last, ±0.4 kJ/mol)

**C=C/C=C\c1cccc(-c2cccs2)c1**

conformer: shape, energy above the lowest (kJ/mol)
1: C1-C2-C3-C4 -175°; C3-C4-C5-C6 -141°; C8-C9-C10-C11 157°, 0.0
2: C1-C2-C3-C4 -174°; C3-C4-C5-C6 -142°; C8-C9-C10-C11 -149°, 0.6
3: C1-C2-C3-C4 175°; C3-C4-C5-C6 -41°; C8-C9-C10-C11 157°, 1.1
4: C1-C2-C3-C4 175°; C3-C4-C5-C6 -41°; C8-C9-C10-C11 27°, 1.1
5: C1-C2-C3-C4 -176°; C3-C4-C5-C6 42°; C8-C9-C10-C11 175°, 2.4

**NCC#C[N+](=O)[O-]**

1: H8-N1-C2-C3 -59°, 0.0
2: H8-N1-C2-C3 63°, 6.1

**C[S@](=O)[C@H]1NC(=O)[C@H]1[SiH3]**

1: C1-S2-C4-N5 170°, 0.0
2: C1-S2-C4-N5 58°, 1.8
3: C1-S2-C4-N5 83°, 7.4
4: C1-S2-C4-N5 -24°, 9.9

**C[S@](=O)[C@@H]1NC(=O)[C@@H]1[SiH3]**

1: C1-S2-C4-N5 -177°, 0.0
2: C1-S2-C4-N5 -72°, 6.9
3: C1-S2-C4-N5 29°, 12.6

**COB(O)c1ccc(/N=N/C2CCCCC2)c(Cn2nccn2)c1**

1: C1-O2-B3-O4 0°; O2-B3-O4-H28 180°; O2-B3-C5-C6 178°; C7-C8-N9-N10 -35°; N9-N10-C11-C12 -134°; N10 on C11 equatorial, 0.0
2: C1-O2-B3-O4 0°; O2-B3-O4-H28 178°; O2-B3-C5-C6 172°; C7-C8-N9-N10 9°; N9-N10-C11-C12 7°; N10 on C11 equatorial, 5.4
3: C1-O2-B3-O4 172°; O2-B3-O4-H28 -1°; O2-B3-C5-C6 -30°; C7-C8-N9-N10 -30°; N9-N10-C11-C12 113°; N10 on C11 equatorial, 11.8
4: C1-O2-B3-O4 -172°; O2-B3-O4-H28 -176°; O2-B3-C5-C6 45°; C7-C8-N9-N10 -13°; N9-N10-C11-C12 -119°; N10 on C11 equatorial, 15.4
5: C1-O2-B3-O4 0°; O2-B3-O4-H28 0°; O2-B3-C5-C6 2°; C7-C8-N9-N10 132°; N9-N10-C11-C12 3°; N10 on C11 equatorial, 17.9

**COB(O)c1ccc(/N=N\C2CCCCC2)c(Cn2nccn2)c1**

1: C1-O2-B3-O4 0°; O2-B3-O4-H28 178°; O2-B3-C5-C6 -4°; C7-C8-N9-N10 -83°; N9-N10-C11-C12 -134°; N10 on C11 equatorial, 0.0
2: C1-O2-B3-O4 0°; O2-B3-O4-H28 180°; O2-B3-C5-C6 178°; C7-C8-N9-N10 -85°; N9-N10-C11-C12 -135°; N10 on C11 equatorial, 0.6
3: C1-O2-B3-O4 0°; O2-B3-O4-H28 0°; O2-B3-C5-C6 -177°; C7-C8-N9-N10 -92°; N9-N10-C11-C12 -137°; N10 on C11 equatorial, 4.7
4: C1-O2-B3-O4 0°; O2-B3-O4-H28 0°; O2-B3-C5-C6 0°; C7-C8-N9-N10 89°; N9-N10-C11-C12 -107°; N10 on C11 equatorial, 9.4
5: C1-O2-B3-O4 -1°; O2-B3-O4-H28 178°; O2-B3-C5-C6 175°; C7-C8-N9-N10 -100°; N9-N10-C11-C12 -137°; N10 on C11 equatorial, 10.4